Geometry and vibrations, calculated (isolated molecules, Å, at the energy minimum)

CC(=O)C1(OCN2CCCC2)CCCCC1, C13H23NO2

39
CC(=O)C1(OCN2CCCC2)CCCCC1 C13H23NO2
C 0.5863 -0.3092 0.6978
H -0.8802 0.8633 2.9269
H -1.5243 -2.8560 3.0173
C -1.7929 0.5269 1.0140
C 2.7029 0.8603 -2.6064
H 2.8203 2.9727 -1.9782
H 3.4523 0.1970 -2.1799
H -2.1928 -0.7631 4.2168
H -2.5774 1.3044 2.8537
C -1.2899 -1.9268 1.0939
O 0.9545 0.6598 1.3298
H 0.4601 2.6800 -2.4104
C 2.3908 2.0302 -1.6461
H 0.9304 0.3714 -3.7786
H -2.7958 0.3635 0.6086
C -1.8510 0.5519 2.5425
H -1.4415 1.4967 0.6624
C -2.2149 -0.8066 3.1272
N 0.5206 0.6667 -1.7279
H -3.2357 -1.0740 2.8372
C 1.5630 -1.3721 0.2590
H 2.7713 1.8131 -0.6497
H 1.4387 -0.9461 -2.7158
H -0.6405 -2.7096 0.7024
H 1.1956 -1.9323 -0.5962
H -2.3029 -2.1562 0.7548
C 0.8686 2.0718 -1.5891
O -1.1485 -0.8019 -0.9435
H 1.7142 -2.0647 1.0898
H -1.4605 1.1790 -1.4534
H -0.2461 -1.6550 2.9662
C -0.9128 -0.5906 0.4537
H 3.0858 1.2121 -3.5622
C 1.3602 0.1375 -2.7937
C -0.8673 0.3167 -1.7639
H 0.4934 2.4604 -0.6426
H -1.1900 0.0081 -2.7617
C -1.2591 -1.8772 2.6161
H 2.5150 -0.9018 0.0294

Frequencies (harmonic, cm-1): 27, 57, 61, 101, 116, 130, 160, 178, 191, 211, 229, 283, 294, 316, 322, 375, 384, 425, 443, 485, 512, 526, 561, 608, 636, 667, 680, 787, 797, 828, 865, 872, 905, 916, 920, 934, 952, 955, 971, 985, 991, 1021, 1056, 1064, 1068, 1077, 1098, 1111, 1118, 1131, 1159, 1173, 1185, 1212, 1223, 1231, 1248, 1266, 1280, 1295, 1303, 1308, 1319, 1327, 1335, 1347, 1357, 1372, 1377, 1382, 1384, 1391, 1394, 1400, 1428, 1472, 1478, 1486, 1492, 1495, 1495, 1504, 1509, 1512, 1515, 1516, 1536, 1750, 2944, 2952, 3016, 3022, 3023, 3027, 3041, 3042, 3048, 3068, 3073, 3075, 3077, 3080, 3084, 3090, 3094, 3097, 3105, 3111, 3124, 3130, 3164
Zero-point energy: 923.2 kJ/mol
Entropy at 298.15 K (vibrations below 60 cm^-1 counted as 60): 523.0 J/(mol K)
Rotational constants (GHz): 1.119, 0.348, 0.346

CC(=O)[C@@]1(P(C)C)[C@@H](Cl)COCC[C@@H]1Br, C10H17BrClO2P

32
CC(=O)[C@@]1(P(C)C)[C@@H](Cl)COCC[C@@H]1Br C10H17BrClO2P
H -0.4154 -3.0419 -0.4246
C -2.2401 -0.3935 -0.9284
C 1.6680 2.5312 -0.4392
C 0.5545 0.2547 -2.2327
C 0.7427 -0.2922 -0.8365
H 0.9296 2.9440 -1.1203
H 2.2078 0.4283 2.6040
Cl -1.7711 2.2792 -0.6853
H 1.5322 0.5148 -2.6321
H 0.8215 -1.3122 1.4955
H -2.2155 -1.4521 1.4617
H 2.2575 3.3583 -0.0411
H -0.1029 1.1164 -2.2812
H 2.8051 0.2200 0.9371
H 3.1225 1.7198 1.8303
H -2.0573 0.7028 0.9565
H 2.3416 1.8632 -0.9747
C -0.1543 -0.8468 1.4152
H -2.4335 0.0765 -1.8885
O -1.4450 -1.5186 -1.2165
C 2.3928 0.9279 1.6567
C -1.5366 0.6323 0.0040
C -0.0819 0.2550 0.3324
H -2.1730 -3.1747 -0.2259
H 0.1416 -0.5482 -2.8388
O 1.6134 -1.1163 -0.6298
C -1.3221 -2.4881 -0.1856
C -1.2496 -1.8907 1.2064
Br -0.5151 -0.1248 3.2168
H -3.1997 -0.6846 -0.4912
P 0.8754 1.7603 1.0360
H -1.0931 -2.7001 1.9198

Frequencies (harmonic, cm-1): 72, 96, 109, 115, 135, 142, 149, 176, 194, 212, 216, 233, 242, 252, 268, 281, 300, 307, 312, 336, 358, 390, 453, 521, 559, 575, 588, 651, 690, 713, 721, 802, 836, 847, 860, 882, 903, 930, 946, 960, 975, 1004, 1042, 1053, 1065, 1071, 1121, 1148, 1172, 1204, 1220, 1280, 1282, 1306, 1316, 1325, 1332, 1345, 1360, 1392, 1392, 1399, 1421, 1466, 1471, 1478, 1488, 1491, 1495, 1499, 1510, 1515, 1722, 3018, 3026, 3032, 3036, 3055, 3066, 3094, 3097, 3109, 3113, 3115, 3129, 3147, 3147, 3157, 3158, 3174
Zero-point energy: 684.0 kJ/mol
Entropy at 298.15 K (vibrations below 60 cm^-1 counted as 60): 543.4 J/(mol K)
Rotational constants (GHz): 0.458, 0.369, 0.310

CC(=O)[C@@]1(P(C)C)CCN[C@](O)(Cc2nccc3c2CCCC3)C1, C19H29N2O2P

53
CC(=O)[C@@]1(P(C)C)CCN[C@](O)(Cc2nccc3c2CCCC3)C1 C19H29N2O2P
C -2.2535 -0.4056 -1.2877
H 0.0607 -0.8965 2.7298
C 3.2480 2.0104 3.6090
O -0.7721 -2.1495 0.5730
C -3.5539 -0.5221 -0.4744
H -0.2013 1.5999 -2.7018
H -0.1801 0.0178 -0.8974
H -2.2024 -1.2470 2.4651
C -2.8177 -2.7697 -2.2628
H 1.1538 1.7890 3.1381
C -1.1266 0.0669 -0.3627
C 4.6383 1.9812 2.9367
H 2.0081 2.8829 2.0712
C 4.5442 1.9229 1.4067
H -3.2098 -2.3658 0.6071
C -3.3868 -1.3075 0.8167
C -0.9262 1.1462 -3.3759
H -3.0116 -3.2732 -1.3160
N 1.7556 -1.1456 0.3905
H 3.1613 -1.9330 -0.8793
H -0.2822 0.7384 2.1761
H 4.8797 -0.1940 -0.3939
C 3.5976 0.8365 0.9991
H 5.2231 2.8529 3.2286
H 3.1325 2.9160 4.2040
C 0.0419 -0.2468 1.8484
H -4.3018 -1.2301 1.4038
H -3.6526 0.8592 -4.6678
C 3.9138 -0.1643 0.0913
C -3.4624 0.1233 -3.8865
C 2.3361 0.8342 1.6039
H -2.9056 -0.7074 -4.3220
O -0.6983 -1.7505 -2.4914
H -0.5368 0.1937 -3.7319
C 2.9599 -1.1332 -0.1787
C -1.8221 -1.6598 -2.0349
N -2.2981 -0.7248 1.6017
C 2.0889 1.9298 2.6029
H 5.5268 1.7665 0.9630
H 3.1590 1.1704 4.2975
H -1.3105 1.1023 -0.0613
H -4.3563 -0.9577 -1.0713
H -3.7671 -2.3948 -2.6412
H -1.0705 1.8251 -4.2174
H 5.1904 1.1044 3.2751
C 1.4313 -0.1760 1.2601
C -1.0341 -0.7914 0.9040
H -4.4287 -0.2307 -3.5283
H -3.8653 0.4918 -0.2123
H 4.1693 2.8799 1.0322
H -2.3906 -3.4795 -2.9654
P -2.5467 0.9783 -2.5368
H 0.1512 -2.1638 0.2633

Frequencies (harmonic, cm-1): 7, 35, 42, 51, 59, 84, 105, 117, 129, 137, 162, 174, 186, 212, 213, 223, 227, 248, 261, 263, 276, 290, 315, 317, 338, 342, 350, 415, 426, 436, 467, 484, 502, 516, 532, 541, 561, 563, 591, 618, 654, 687, 697, 704, 726, 735, 776, 786, 791, 810, 823, 829, 848, 850, 862, 874, 889, 896, 906, 916, 938, 953, 965, 965, 970, 984, 990, 1016, 1030, 1046, 1070, 1088, 1102, 1108, 1110, 1138, 1155, 1165, 1169, 1203, 1206, 1208, 1217, 1234, 1252, 1266, 1272, 1277, 1289, 1300, 1302, 1315, 1329, 1333, 1340, 1348, 1359, 1364, 1369, 1378, 1389, 1390, 1406, 1452, 1460, 1463, 1465, 1469, 1471, 1474, 1482, 1484, 1486, 1486, 1495, 1496, 1498, 1502, 1508, 1517, 1520, 1622, 1641, 1731, 3020, 3021, 3024, 3025, 3026, 3031, 3032, 3037, 3046, 3052, 3058, 3082, 3084, 3090, 3096, 3107, 3112, 3113, 3118, 3121, 3122, 3129, 3130, 3135, 3157, 3175, 3194, 3503, 3571
Zero-point energy: 1204.1 kJ/mol
Entropy at 298.15 K (vibrations below 60 cm^-1 counted as 60): 675.7 J/(mol K)
Rotational constants (GHz): 0.425, 0.127, 0.120

CC(=O)[C@@]1(P(C)C)CCNC1, C8H16NOP

27
CC(=O)[C@@]1(P(C)C)CCNC1 C8H16NOP
C 0.0915 -0.2850 -0.1644
C 1.3583 -0.2023 -1.0147
C -0.8190 0.9193 -0.3548
C -1.1821 -0.8050 2.3480
H -1.0776 -0.8530 3.4323
C -0.0275 -1.6719 -2.1759
H 0.6236 2.5134 -0.1175
H 0.5397 -2.6021 -2.2818
C 0.8305 1.1223 2.2702
H -0.2900 -2.4293 -0.1529
C -0.2157 2.2424 -0.7550
O -2.0163 0.8224 -0.1681
H 1.7286 1.5290 1.8054
H 1.0227 1.0405 3.3398
H -1.8660 -0.0010 2.0801
H 1.8495 0.7687 -0.9900
H -1.5997 -1.7515 2.0085
H 1.5518 -0.6390 -3.0237
P 0.4913 -0.5722 1.6376
H 2.0732 -0.9591 -0.6629
N 0.8216 -0.4837 -2.3424
H -0.0019 1.8111 2.1214
H -0.9853 3.0063 -0.7006
H -1.6575 -1.4566 -0.7007
H -0.8201 -1.6710 -2.9216
H 0.1525 2.1615 -1.7780
C -0.5761 -1.5541 -0.7383

Frequencies (harmonic, cm-1): 48, 63, 96, 160, 168, 177, 209, 215, 229, 270, 281, 287, 313, 370, 384, 460, 566, 576, 613, 690, 726, 728, 807, 829, 863, 877, 884, 930, 946, 955, 971, 981, 1011, 1048, 1072, 1098, 1136, 1164, 1202, 1239, 1258, 1287, 1313, 1320, 1321, 1334, 1386, 1392, 1436, 1464, 1466, 1475, 1481, 1486, 1490, 1500, 1524, 1539, 1738, 2968, 3003, 3026, 3035, 3050, 3053, 3091, 3103, 3114, 3120, 3123, 3128, 3134, 3135, 3161, 3542
Zero-point energy: 613.9 kJ/mol
Entropy at 298.15 K (vibrations below 60 cm^-1 counted as 60): 463.4 J/(mol K)
Rotational constants (GHz): 1.299, 0.825, 0.747